**Geometry and vibrations, calculated (gas phase, Å, at the energy minimum)**

**O[C@H]1CC[C@@H](C(F)(F)F)C[C@@H]1O, C7H11F3O2**

23
O[C@H]1CC[C@@H](C(F)(F)F)C[C@@H]1O
C 0.225 -1.701 0.056
C 0.273 1.222 -0.138
H 2.321 -1.531 -0.413
O 1.236 0.036 -2.040
H -1.278 0.208 -1.231
O 1.938 -0.592 1.397
H 2.363 0.926 -0.540
H 0.196 2.143 -0.719
C -0.923 -0.859 0.603
F -2.023 1.659 1.586
H 1.275 0.840 -2.560
H 0.495 1.498 0.893
H -0.739 -0.620 1.651
C 1.424 0.382 -0.671
C -1.039 0.441 -0.191
H -1.856 -1.418 0.549
H 0.332 -2.619 0.638
H 2.076 -1.402 1.892
C -2.183 1.284 0.309
H 0.017 -1.995 -0.974
F -2.325 2.407 -0.411
F -3.351 0.629 0.239
C 1.542 -0.939 0.075

Frequencies (harmonic, cm-1): 62, 77, 150, 168, 199, 237, 242, 258, 265, 340, 372, 397, 431, 461, 470, 559, 575, 605, 666, 736, 811, 835, 887, 912, 926, 986, 1023, 1040, 1086, 1096, 1123, 1126, 1167, 1169, 1190, 1218, 1240, 1266, 1290, 1313, 1331, 1350, 1373, 1381, 1396, 1403, 1420, 1434, 1466, 1488, 1492, 1508, 3031, 3039, 3046, 3055, 3056, 3066, 3088, 3105, 3113, 3846, 3849
Zero-point energy: 486.3 kJ/mol
Entropy at 298.15 K (vibrations below 60 cm^-1 counted as 60): 436.7 J/(mol K)
Rotational constants (GHz): 1.588, 0.607, 0.557

**O[C@H]1CC[C@@H](Cc2ccccc2)[C@@H](O)C1, C13H18O2**

33
O[C@H]1CC[C@@H](Cc2ccccc2)[C@@H](O)C1
H -2.960 3.191 1.710
H -1.579 -1.849 0.184
H -4.409 1.343 -1.870
C -3.759 1.336 -1.006
O 3.594 -0.698 0.904
H 1.296 -2.155 0.952
C 2.388 -1.841 -0.881
O 1.177 0.497 1.623
H 2.004 0.029 1.787
H -1.434 1.279 2.075
H 4.034 -0.469 -1.101
C 2.285 0.645 -0.546
H -2.894 -0.567 -1.491
C -3.781 2.397 -0.107
H 2.177 -1.762 -1.951
H 2.063 0.833 -1.599
C 3.157 -0.596 -0.460
C -2.062 0.224 0.320
H 3.021 -2.723 -0.750
H 0.537 -2.865 -0.460
C -2.947 2.371 1.005
H 4.095 -1.510 1.003
C 0.971 0.503 0.216
C -1.109 -0.921 0.518
H -0.026 -0.600 -1.306
H 0.355 1.379 0.014
H 2.836 1.505 -0.164
C 1.083 -1.988 -0.107
H -4.445 3.234 -0.271
C 0.208 -0.745 -0.243
C -2.904 0.260 -0.792
C -2.094 1.293 1.216
H -0.879 -1.031 1.579

Frequencies (harmonic, cm-1): 36, 45, 66, 106, 185, 206, 227, 272, 282, 309, 339, 364, 395, 405, 412, 456, 504, 536, 547, 592, 627, 630, 713, 716, 762, 790, 825, 835, 862, 884, 904, 927, 948, 964, 987, 990, 1003, 1004, 1019, 1050, 1071, 1083, 1088, 1099, 1108, 1132, 1171, 1181, 1199, 1206, 1218, 1228, 1238, 1280, 1301, 1307, 1334, 1356, 1360, 1364, 1374, 1381, 1394, 1399, 1415, 1440, 1464, 1472, 1485, 1489, 1491, 1501, 1533, 1631, 1654, 2994, 3014, 3027, 3035, 3038, 3046, 3062, 3069, 3080, 3096, 3099, 3162, 3175, 3184, 3192, 3206, 3763, 3837
Zero-point energy: 761.1 kJ/mol
Entropy at 298.15 K (vibrations below 60 cm^-1 counted as 60): 477.1 J/(mol K)
Rotational constants (GHz): 1.471, 0.319, 0.297

**Br[C@H]1CCC[C@H]1Cc1ccccc1, C12H15Br**

28
Br[C@H]1CCC[C@H]1Cc1ccccc1
H -0.587 0.236 -2.635
Br -2.435 1.445 -0.404
H -0.192 1.738 2.650
C -1.650 -0.763 1.928
H -0.319 -2.234 -0.005
H -1.414 -1.160 -0.864
C 0.430 -0.024 -2.370
H 4.053 -0.945 -1.419
H 2.178 -1.695 -0.007
H 3.616 0.400 -3.453
H -3.041 0.730 2.692
C 3.040 -0.681 -1.688
C 1.487 0.399 -3.170
C -0.573 -0.330 0.925
C -0.468 -1.200 -0.322
C -1.149 1.636 2.132
C 0.663 -0.778 -1.221
H -1.645 2.603 2.154
C -1.980 0.500 2.757
H 0.401 -0.351 1.430
H -0.054 1.691 0.210
C -0.846 1.155 0.723
H -1.304 -1.592 2.543
H 1.287 0.981 -4.059
H -1.740 0.373 3.811
C 2.795 0.074 -2.831
C 1.981 -1.102 -0.892
H -2.532 -1.105 1.385

Frequencies (harmonic, cm-1): 25, 54, 64, 110, 134, 148, 217, 288, 306, 359, 412, 440, 480, 564, 592, 629, 631, 696, 713, 765, 797, 825, 852, 861, 879, 908, 931, 960, 973, 989, 1006, 1019, 1030, 1050, 1052, 1088, 1111, 1138, 1152, 1172, 1183, 1199, 1226, 1234, 1244, 1257, 1277, 1298, 1328, 1331, 1334, 1350, 1363, 1366, 1394, 1486, 1487, 1491, 1494, 1516, 1533, 1632, 1654, 2994, 3039, 3040, 3057, 3074, 3093, 3100, 3118, 3128, 3139, 3163, 3178, 3186, 3194, 3206
Zero-point energy: 632.8 kJ/mol
Entropy at 298.15 K (vibrations below 60 cm^-1 counted as 60): 461.9 J/(mol K)
Rotational constants (GHz): 1.047, 0.378, 0.313

**C#C[C@H]1CCC[C@@H]1C(C)C, C10H16**

26
C#C[C@H]1CCC[C@@H]1C(C)C
C -1.929 0.961 -1.069
C 1.394 1.229 -1.361
C -1.505 -0.121 -0.081
C 0.942 -0.082 -0.904
H 0.428 -0.568 -1.736
H -3.453 -0.174 0.861
H 2.108 3.275 -2.030
H -2.284 0.862 1.678
C -2.406 -0.086 1.148
C 1.985 -1.009 1.095
H -1.620 -1.099 -0.565
H 2.497 -1.858 1.546
C 1.776 2.318 -1.714
H 3.077 -0.609 -0.775
C -0.036 0.023 0.309
H 0.099 1.012 0.760
H -2.979 0.845 -1.339
H -2.179 -0.892 1.844
H -1.802 1.949 -0.624
H 1.979 -1.985 -0.822
H -1.339 0.935 -1.984
H 2.404 -0.097 1.526
H 0.177 -0.812 2.326
C 2.116 -0.978 -0.425
C 0.476 -1.026 1.301
H 0.077 -2.011 1.035

Frequencies (harmonic, cm-1): 42, 77, 142, 162, 194, 237, 247, 270, 329, 354, 389, 440, 494, 539, 546, 632, 637, 646, 795, 861, 876, 914, 930, 932, 947, 976, 993, 1004, 1055, 1085, 1102, 1118, 1166, 1186, 1200, 1224, 1262, 1269, 1291, 1318, 1335, 1351, 1352, 1356, 1369, 1398, 1407, 1424, 1492, 1492, 1496, 1499, 1512, 1513, 1518, 2165, 2993, 3014, 3025, 3028, 3031, 3040, 3044, 3058, 3098, 3102, 3103, 3105, 3116, 3118, 3121, 3462
Zero-point energy: 616.2 kJ/mol
Entropy at 298.15 K (vibrations below 60 cm^-1 counted as 60): 421.9 J/(mol K)
Rotational constants (GHz): 1.604, 1.168, 0.759

**C#C[C@H]1CCC[C@H]1C1CC1, C10H14**

24
C#C[C@H]1CCC[C@H]1C1CC1
C -1.528 -0.303 -1.656
C 0.906 -0.181 2.669
C 0.304 -1.434 -0.467
C 1.149 1.937 -2.072
H 0.824 2.043 2.751
H 1.665 0.731 0.807
C 0.264 1.390 -1.460
H 0.036 -1.455 -2.629
C -0.801 0.691 -0.739
H -1.764 0.119 -2.630
C 0.268 1.167 2.456
H -0.801 1.240 2.593
H 1.920 2.430 -2.610
H -1.137 -2.448 -1.787
H 1.341 -1.235 -0.741
H -1.095 -0.582 0.933
H 0.295 -2.353 0.117
C 0.760 0.373 1.281
H 0.258 -1.000 2.947
H -2.465 -0.585 -1.173
H -1.478 1.429 -0.309
C -0.233 -0.247 0.345
H 1.891 -0.212 3.108
C -0.580 -1.515 -1.733

Frequencies (harmonic, cm-1): 64, 80, 101, 124, 177, 208, 290, 366, 414, 445, 532, 638, 643, 653, 678, 778, 807, 831, 836, 851, 903, 906, 929, 960, 991, 1016, 1044, 1046, 1057, 1073, 1128, 1140, 1166, 1201, 1204, 1220, 1227, 1235, 1287, 1288, 1302, 1327, 1336, 1356, 1376, 1445, 1474, 1491, 1497, 1516, 1521, 2165, 3009, 3050, 3055, 3069, 3075, 3097, 3112, 3123, 3139, 3145, 3162, 3226, 3239, 3464
Zero-point energy: 558.1 kJ/mol
Entropy at 298.15 K (vibrations below 60 cm^-1 counted as 60): 411.0 J/(mol K)
Rotational constants (GHz): 1.960, 1.052, 0.839